Reaction energies, calculated (gas phase, 298.15 K, ±0.6 kcal/mol):

| reaction | type | ΔH (kcal/mol) | Gibbs energy of reaction (kcal/mol) | log10 K |
| --- | --- | --- | --- | --- |
| CON(C)C(=O)O + chlorine, ClCl = CON(CCl)C(=O)O + hydrogen chloride, Cl | chlorination of a saturated carbon | -28.6 | -27.9 | 20.5 |
| CON(C)C(=O)O + methylamine, CN = CNC(=O)N(C)OC + water, O | condensation of the acid with methylamine | -8.9 | -8.4 | 6.1 |
| CON(C)C(=O)O + water, O = CNOC + O=C(O)O | hydrolysis of the C(=O)-N bond | 3.8 | 2.7 | -2.0 |
| CON(C)C(=O)O + chlorine, ClCl = CN(OCCl)C(=O)O + hydrogen chloride, Cl | chlorination of a saturated carbon | -31.1 | -30.4 | 22.3 |
| CON(C)C(=O)O + methanol, CO = COC(=O)N(C)OC + water, O | esterification with methanol | -4.4 | -3.3 | 2.4 |
| NCCC(N)C(N)=O + water, O = ammonia, N + NCCC(N)C(=O)O | hydrolysis of the C(=O)-N bond | 2.3 | 2.8 | -2.0 |
| NCCC(N)C(N)=O + methane, C = CCCN + NCC(N)=O | exchange of groups with methane | 7.2 | 4.3 | -3.2 |
| NCCC(N)C(N)=O + chlorine, ClCl = NC(=O)C(N)CC(N)Cl + hydrogen chloride, Cl | chlorination of a saturated carbon | -34.3 | -33.5 | 24.5 |
| NCCC(N)C(N)=O + chlorine, ClCl = NCC(Cl)C(N)C(N)=O + hydrogen chloride, Cl | chlorination of a saturated carbon | -32.3 | -31.3 | 22.9 |
| NCCC(N)C(N)=O + methane, C = CC(N)CCN + formamide, NC=O | exchange of groups with methane | 11.1 | 8.7 | -6.4 |
| O=CCC(=O)C[N+](=O)[O-] + methane, C = formaldehyde, C=O + CCC(=O)C[N+](=O)[O-] | exchange of groups with methane | 7.5 | 5.9 | -4.4 |
| O=CCC(=O)C[N+](=O)[O-] + methanol, CO = COC(O)(CC=O)C[N+](=O)[O-] | addition of methanol to the carbonyl group | -13.9 | 0.1 | -0.1 |
| O=CCC(=O)C[N+](=O)[O-] + hydrogen, [H][H] = O=C(CCO)C[N+](=O)[O-] | hydrogenation of the C=O bond | -20.6 | -11.7 | 8.6 |
| O=CCC(=O)C[N+](=O)[O-] + hydrogen, [H][H] = O=CCC(O)C[N+](=O)[O-] | hydrogenation of the C=O bond | -21.2 | -11.9 | 8.7 |
| O=CCC(=O)C[N+](=O)[O-] + hydrogen cyanide, C#N = N#CC(O)(CC=O)C[N+](=O)[O-] | addition of hydrogen cyanide to the carbonyl group | -12.2 | -0.2 | 0.2 |
| O=CCC(=O)C[N+](=O)[O-] + methylamine, CN = CN=CCC(=O)C[N+](=O)[O-] + water, O | imine formation with methylamine | -5.8 | -5.0 | 3.6 |
| O=CCC(=O)C[N+](=O)[O-] + chlorine, ClCl = O=CCC(=O)C(Cl)[N+](=O)[O-] + hydrogen chloride, Cl | chlorination of a saturated carbon | -22.1 | -21.4 | 15.7 |
| O=CCC(=O)C[N+](=O)[O-] + hydrogen peroxide, OO = O=C(O)CC(=O)C[N+](=O)[O-] + water, O | oxidation of the C(=O)-H group with hydrogen peroxide | -88.4 | -86.9 | 63.7 |
| C=CCC1OC1C#N + methane, C = ethylene, C=C + CCC1OC1C#N | exchange of groups with methane | 4.6 | 3.8 | -2.8 |
| C=CCC1OC1C#N + water, O = C=CCC(O)C(O)C#N | opening of the epoxide with water | -23.5 | -12.6 | 9.2 |
| C=CCC1OC1C#N + water, O = N#CC1OC1CCCO | addition of water to the C=C bond | -10.0 | 1.6 | -1.1 |
| C=CCC1OC1C#N + hydrogen chloride, Cl = N#CC1OC1CCCCl | addition of hydrogen chloride to the C=C bond | -14.9 | -3.9 | 2.8 |
| C=CCC1OC1C#N + hydrogen bromide, Br = CC(Br)CC1OC1C#N | addition of hydrogen bromide to the C=C bond | -19.9 | -8.8 | 6.4 |
| C=CCC1OC1C#N + chlorine, ClCl = C=CCC1(Cl)OC1C#N + hydrogen chloride, Cl | chlorination of a saturated carbon | -30.2 | -29.4 | 21.5 |
| C=CCC1OC1C#N + water, O = C=CCC1OC1C(N)=O | addition of water to the C≡N bond | -23.1 | -11.8 | 8.7 |
| C=CCC1OC1C#N + chlorine, ClCl = C=CCC1OC1(Cl)C#N + hydrogen chloride, Cl | chlorination of a saturated carbon | -26.2 | -25.7 | 18.8 |
| COc1coc(OC)n1 + nitric acid, O[N+](=O)[O-] = COc1nc(OC)c([N+](=O)[O-])o1 + water, O | nitration of the aromatic ring with nitric acid | -24.6 | -23.7 | 17.4 |
| COc1coc(OC)n1 + chlorine, ClCl = COc1nc(OC)c(Cl)o1 + hydrogen chloride, Cl | chlorination of the aromatic ring | -23.9 | -24.1 | 17.7 |
| COc1coc(OC)n1 + chlorine, ClCl = COc1coc(OCCl)n1 + hydrogen chloride, Cl | chlorination of a saturated carbon | -27.8 | -27.3 | 20.0 |
| COc1coc(OC)n1 + chlorine, ClCl = COc1nc(OCCl)co1 + hydrogen chloride, Cl | chlorination of a saturated carbon | -30.2 | -29.8 | 21.8 |
| CNC(=O)CP(=O)(O)O + methane, C = CCP(=O)(O)O + CNC=O | exchange of groups with methane | 11.7 | 8.0 | -5.9 |
| CNC(=O)CP(=O)(O)O + chlorine, ClCl = O=C(CP(=O)(O)O)NCCl + hydrogen chloride, Cl | chlorination of a saturated carbon | -28.0 | -26.8 | 19.7 |
| CNC(=O)CP(=O)(O)O + water, O = methylamine, CN + O=C(O)CP(=O)(O)O | hydrolysis of the C(=O)-N bond | 9.9 | 9.1 | -6.7 |
| CNC(=O)CP(=O)(O)O + chlorine, ClCl = CNC(=O)C(Cl)P(=O)(O)O + hydrogen chloride, Cl | chlorination of a saturated carbon | -24.5 | -23.4 | 17.2 |
| CNC(=O)CP(=O)(O)O + methane, C = N-methylacetamide, CNC(C)=O + methylphosphonic acid, CP(=O)(O)O | exchange of groups with methane | 4.5 | 0.1 | -0.1 |
| CC(=O)NCC=CBr + 1,3-butadiene, C=CC=C = CC(=O)NCC1CC=CCC1Br | Diels-Alder reaction with 1,3-butadiene | -44.8 | -29.5 | 21.6 |
| CC(=O)NCC=CBr + hydrogen chloride, Cl = CC(=O)NCC=CCl + hydrogen bromide, Br | exchange of bromine for chlorine | 1.2 | 1.1 | -0.8 |
| CC(=O)NCC=CBr + water, O = CC(=O)NCCC(O)Br | addition of water to the C=C bond | -19.2 | -6.1 | 4.5 |
| CC(=O)NCC=CBr + chlorine, ClCl = CC(=O)NC(Cl)C=CBr + hydrogen chloride, Cl | chlorination of a saturated carbon | -28.9 | -28.6 | 21.0 |
| CC(=O)NCC=CBr + hydrogen, [H][H] = CC(=O)NCCCBr | hydrogenation of the C=C bond | -32.4 | -23.5 | 17.2 |
| CC(=O)NCC=CBr + hydrogen chloride, Cl = CC(=O)NCC(Cl)CBr | addition of hydrogen chloride to the C=C bond | -17.6 | -6.6 | 4.8 |
| CC(=O)NCC=CBr + water, O = CC(=O)NCC(O)CBr | addition of water to the C=C bond | -17.0 | -4.6 | 3.4 |
| CC(=O)NCC=CBr + hydrogen chloride, Cl = CC(=O)NCCC(Cl)Br | addition of hydrogen chloride to the C=C bond | -14.4 | -3.4 | 2.5 |
| CNC1CNCO1 + chlorine, ClCl = CNC1CNC(Cl)O1 + hydrogen chloride, Cl | chlorination of a saturated carbon | -37.6 | -37.1 | 27.2 |
| CNC1CNCO1 + chlorine, ClCl = CNC1OCNC1Cl + hydrogen chloride, Cl | chlorination of a saturated carbon | -32.0 | -31.6 | 23.2 |
| Nc1ccccc1CO + chlorine, ClCl = Nc1c(Cl)cccc1CO + hydrogen chloride, Cl | chlorination of the aromatic ring | -30.6 | -30.0 | 22.0 |
| Nc1ccccc1CO = Nc1ccccc1C=O + hydrogen, [H][H] | loss of hydrogen from the alcohol | 11.6 | 2.9 | -2.1 |
| Nc1ccccc1CO + chlorine, ClCl = Nc1ccc(Cl)cc1CO + hydrogen chloride, Cl | chlorination of the aromatic ring | -29.2 | -28.7 | 21.1 |
| Nc1ccccc1CO + methane, C = methanol, CO + Cc1ccccc1N | exchange of groups with methane | 6.9 | 4.4 | -3.3 |
| Nc1ccccc1CO + nitric acid, O[N+](=O)[O-] = Nc1cccc([N+](=O)[O-])c1CO + water, O | nitration of the aromatic ring with nitric acid | -28.5 | -27.1 | 19.9 |
| Nc1ccccc1CO + nitric acid, O[N+](=O)[O-] = Nc1c(CO)cccc1[N+](=O)[O-] + water, O | nitration of the aromatic ring with nitric acid | -31.9 | -30.2 | 22.1 |
| Nc1ccccc1CO + chlorine, ClCl = Nc1ccccc1C(O)Cl + hydrogen chloride, Cl | chlorination of a saturated carbon | -33.6 | -32.6 | 23.9 |
| trifluoromethylcyclopentane, FC(F)(F)C1CCCC1 + chlorine, ClCl = FC(F)(F)C1(Cl)CCCC1 + hydrogen chloride, Cl | chlorination of a saturated carbon | -28.4 | -27.2 | 19.9 |
| trifluoromethylcyclopentane, FC(F)(F)C1CCCC1 + chlorine, ClCl = FC(F)(F)C1CCCC1Cl + hydrogen chloride, Cl | chlorination of a saturated carbon | -30.5 | -29.3 | 21.4 |
| trifluoromethylcyclopentane, FC(F)(F)C1CCCC1 + methane, C = methylcyclopentane, CC1CCCC1 + fluoroform, FC(F)F | exchange of groups with methane | 10.0 | 8.3 | -6.1 |
| C=CN(C)CCC#N + water, O = CN(CCO)CCC#N | addition of water to the C=C bond | -3.8 | 7.3 | -5.3 |
| C=CN(C)CCC#N + hydrogen chloride, Cl = CC(Cl)N(C)CCC#N | addition of hydrogen chloride to the C=C bond | -16.5 | -5.7 | 4.2 |
| C=CN(C)CCC#N + methane, C = C=CN(C)CC + acetonitrile, CC#N | exchange of groups with methane | 1.6 | 0.5 | -0.4 |
| C=CN(C)CCC#N + hydrogen bromide, Br = CC(Br)N(C)CCC#N | addition of hydrogen bromide to the C=C bond | -19.3 | -8.2 | 6.0 |
| C=CN(C)CCC#N + water, O = CC(O)N(C)CCC#N | addition of water to the C=C bond | -11.4 | 0.3 | -0.2 |
| C=CN(C)CCC#N + chlorine, ClCl = C=CN(C)C(Cl)CC#N + hydrogen chloride, Cl | chlorination of a saturated carbon | -32.0 | -31.3 | 23.0 |
| C=CN(C)CCC#N + hydrogen chloride, Cl = CN(CCCl)CCC#N | addition of hydrogen chloride to the C=C bond | -7.8 | 2.7 | -2.0 |
| C=CN(C)CCC#N + 1,3-butadiene, C=CC=C = CN(CCC#N)C1CC=CCC1 | Diels-Alder reaction with 1,3-butadiene | -33.1 | -18.4 | 13.5 |
| methylperoxybenzene, COOc1ccccc1 + chlorine, ClCl = ClCOOc1ccccc1 + hydrogen chloride, Cl | chlorination of a saturated carbon | -30.2 | -29.3 | 21.5 |
| methylperoxybenzene, COOc1ccccc1 + hydrogen, [H][H] = methanol, CO + phenol, Oc1ccccc1 | reduction of the peroxide with hydrogen | -70.7 | -74.0 | 54.2 |
| methylperoxybenzene, COOc1ccccc1 + nitric acid, O[N+](=O)[O-] = COOc1ccc([N+](=O)[O-])cc1 + water, O | nitration of the aromatic ring with nitric acid | -31.2 | -29.9 | 21.9 |
| methylperoxybenzene, COOc1ccccc1 + chlorine, ClCl = COOc1ccc(Cl)cc1 + hydrogen chloride, Cl | chlorination of the aromatic ring | -28.9 | -28.4 | 20.8 |
| methylperoxybenzene, COOc1ccccc1 + nitric acid, O[N+](=O)[O-] = COOc1ccccc1[N+](=O)[O-] + water, O | nitration of the aromatic ring with nitric acid | -25.1 | -23.7 | 17.4 |
| methylperoxybenzene, COOc1ccccc1 + chlorine, ClCl = COOc1cccc(Cl)c1 + hydrogen chloride, Cl | chlorination of the aromatic ring | -29.3 | -28.9 | 21.2 |